Computed isomers (isolated molecules, 298.15 K)

C6H10BF3O3 (±0.6 kcal/mol)

| isomer | enthalpy above the lowest of these (kcal/mol) |
| --- | --- |
| OCCOB(O)[C@H]1C[C@@H]1C(F)(F)F | 29.9 |
| C[C@]1(B(O)OC(F)(F)F)CCCO1 | 10.4 |
| OB(O)[C@H]1CC[C@@H](OC(F)(F)F)C1 | 1.2 |
| OB(O)[C@H]1CCC[C@@H]1OC(F)(F)F | 0.0 |

C5H12N4O3 (±0.2 kcal/mol)

| isomer | enthalpy above the lowest of these (kcal/mol) |
| --- | --- |
| NC[C@]1([N+](=O)[O-])NCOC[C@H]1N | 2.1 |
| NC[C@]1([N+](=O)[O-])NCOC[C@@H]1N | 0.0 |

C9H9NO3 (±0.6 kcal/mol)

| isomer | enthalpy above the lowest of these (kcal/mol) |
| --- | --- |
| COC(=O)c1ncccc1C(C)=O | 29.3 |
| NC(=O)c1cccc(C(=O)CO)c1 | 13.3 |
| COC(=O)c1ccccc1C(N)=O | 8.6 |
| O=C(O)CC(=O)Nc1ccccc1 | 0.0 |

C9H12O4 (±0.2 kcal/mol)

| isomer | enthalpy above the lowest of these (kcal/mol) |
| --- | --- |
| COC(=O)[C@H]1CCC(=O)[C@@H](C=O)C1 | 0.2 |
| COC(=O)[C@H]1CCC(=O)[C@H](C=O)C1 | 0.0 |